Proton affinities, computed (isolated molecules, 298.15 K, machine-learned potential, ±2 kJ/mol)

**COC(=O)OCC(F)F**

ion formed,atom,proton affinity (kJ/mol)
COC(=[OH+])OCC(F)F,O,812.1
COC(=O)[OH+]CC(F)F,O,724.3
C[OH+]C(=O)OCC(F)F,O,719.8

**COC(=O)OCC1CCC1**

ion formed,atom,proton affinity (kJ/mol)
COC(=[OH+])OCC1CCC1,O,846.8
COC(=O)[OH+]CC1CCC1,O,764.4
C[OH+]C(=O)OCC1CCC1,O,751.4